# Conformers, computed (gas phase, atoms numbered as in the SMILES, hydrogens last, ±0.004 eV)

## C[C@@H](C[C@H]1CO1)OC(=O)C[Si](C)(C)C

| conformer | shape | relative energy (eV) |
| --- | --- | --- |
| 1 | C1-C2-C3-C4 58°; C2-C3-C4-C5 -152°; C1-C2-O7-C8 80°; C2-O7-C8-O9 2°; O7-C8-C10-Si11 82° | 0.000 |
| 2 | C1-C2-C3-C4 57°; C2-C3-C4-C5 -152°; C1-C2-O7-C8 154°; C2-O7-C8-O9 2°; O7-C8-C10-Si11 93° | 0.002 |
| 3 | C1-C2-C3-C4 61°; C2-C3-C4-C5 92°; C1-C2-O7-C8 155°; C2-O7-C8-O9 0°; O7-C8-C10-Si11 94° | 0.050 |

## CN[C@@H](Cl)Oc1nc(CS(C)(=O)=O)no1

| conformer | shape | relative energy (eV) |
| --- | --- | --- |
| 1 | C1-N2-C3-Cl4 178°; N2-C3-O5-C6 161°; C3-O5-C6-N7 -3°; N7-C8-C9-S10 69°; C8-C9-S10-C11 -69° | 0.000 |
| 2 | C1-N2-C3-Cl4 177°; N2-C3-O5-C6 158°; C3-O5-C6-N7 -4°; N7-C8-C9-S10 -94°; C8-C9-S10-C11 -71° | 0.003 |
| 3 | C1-N2-C3-Cl4 73°; N2-C3-O5-C6 83°; C3-O5-C6-N7 15°; N7-C8-C9-S10 -89°; C8-C9-S10-C11 -68° | 0.022 |
| 4 | C1-N2-C3-Cl4 -66°; N2-C3-O5-C6 160°; C3-O5-C6-N7 -5°; N7-C8-C9-S10 -63°; C8-C9-S10-C11 75° | 0.034 |
| 5 | C1-N2-C3-Cl4 -64°; N2-C3-O5-C6 71°; C3-O5-C6-N7 0°; N7-C8-C9-S10 66°; C8-C9-S10-C11 -74° | 0.042 |